Conformers (calculated, gas phase, atoms numbered as in the SMILES, hydrogens last, ±0.004 eV):

COC(=O)c1ccc(S(C)(=O)=O)cc1S

| conformer | shape | relative energy (eV) |
| --- | --- | --- |
| 1 | C1-O2-C3-O4 0°; O2-C3-C5-C6 -2°; C7-C8-S9-C10 -91°; C13-C14-S15-H25 -179° | 0.000 |
| 2 | C1-O2-C3-O4 -1°; O2-C3-C5-C6 152°; C7-C8-S9-C10 86°; C13-C14-S15-H25 -169° | 0.122 |
| 3 | C1-O2-C3-O4 1°; O2-C3-C5-C6 -153°; C7-C8-S9-C10 90°; C13-C14-S15-H25 169° | 0.125 |

CC[SiH2]OCc1ccc(Cl)cc1

| conformer | shape | relative energy (eV) |
| --- | --- | --- |
| 1 | C1-C2-Si3-O4 60°; C2-Si3-O4-C5 76°; Si3-O4-C5-C6 -80°; O4-C5-C6-C7 -57° | 0.000 |
| 2 | C1-C2-Si3-O4 -179°; C2-Si3-O4-C5 -74°; Si3-O4-C5-C6 75°; O4-C5-C6-C7 -127° | 0.013 |
| 3 | C1-C2-Si3-O4 59°; C2-Si3-O4-C5 -179°; Si3-O4-C5-C6 -178°; O4-C5-C6-C7 -8° | 0.018 |
| 4 | C1-C2-Si3-O4 -69°; C2-Si3-O4-C5 85°; Si3-O4-C5-C6 -94°; O4-C5-C6-C7 144° | 0.019 |
| 5 | C1-C2-Si3-O4 63°; C2-Si3-O4-C5 -133°; Si3-O4-C5-C6 84°; O4-C5-C6-C7 -116° | 0.032 |

CC(=O)C(=N)Cc1ccc(C)cc1

| conformer | shape | relative energy (eV) |
| --- | --- | --- |
| 1 | C1-C2-C4-N5 -1°; C2-C4-C6-C7 -180°; C4-C6-C7-C8 -88° | 0.000 |
| 2 | C1-C2-C4-N5 -12°; C2-C4-C6-C7 -78°; C4-C6-C7-C8 -81° | 0.064 |
| 3 | C1-C2-C4-N5 -11°; C2-C4-C6-C7 -78°; C4-C6-C7-C8 -81° | 0.065 |
| 4 | C1-C2-C4-N5 174°; C2-C4-C6-C7 -69°; C4-C6-C7-C8 133°; hydrogen bond N5-H···O3 2.20 Å | 0.107 |

COC(=O)[C@]12CN[C@](C)([Si](C)(C)C)C[C@H]1CCS2

| conformer | shape | relative energy (eV) |
| --- | --- | --- |
| 1 | C1-O2-C3-O4 3°; O2-C3-C5-C6 -49°; N7-C8-Si10-C11 70°; C3 on C5 axial; S18 on C5 equatorial; C9 on C8 axial; Si10 on C8 equatorial; C16 on C15 axial | 0.000 |
| 2 | C1-O2-C3-O4 2°; O2-C3-C5-C6 -49°; N7-C8-Si10-C11 171° | 0.011 |
| 3 | C1-O2-C3-O4 -2°; O2-C3-C5-C6 148°; N7-C8-Si10-C11 -67° | 0.038 |
| 4 | C1-O2-C3-O4 4°; O2-C3-C5-C6 -54°; N7-C8-Si10-C11 171° | 0.054 |
| 5 | C1-O2-C3-O4 -2°; O2-C3-C5-C6 172°; N7-C8-Si10-C11 170° | 0.082 |